Vibrations, computed (isolated molecules, harmonic)

O=C(C[C@H]1CCC[C@@H](NO)C1)[C@H]1CCN[C@H]2SCNCC[C@H]21, C16H29N3O2S:

Frequencies (harmonic, cm-1): 22, 36, 44, 62, 78, 105, 114, 126, 143, 163, 191, 206, 230, 251, 266, 283, 290, 298, 306, 307, 326, 339, 348, 363, 395, 424, 426, 449, 454, 500, 518, 530, 541, 625, 638, 658, 716, 721, 746, 785, 803, 804, 814, 850, 857, 865, 870, 883, 893, 908, 927, 933, 943, 957, 959, 984, 994, 1007, 1032, 1036, 1066, 1072, 1074, 1080, 1091, 1099, 1116, 1122, 1130, 1148, 1167, 1170, 1184, 1195, 1202, 1218, 1235, 1236, 1249, 1251, 1283, 1291, 1296, 1300, 1307, 1314, 1322, 1327, 1331, 1332, 1336, 1351, 1363, 1366, 1378, 1378, 1387, 1390, 1390, 1395, 1410, 1415, 1419, 1425, 1475, 1476, 1484, 1490, 1494, 1495, 1496, 1501, 1502, 1504, 1510, 1514, 1532, 1755, 3003, 3006, 3007, 3010, 3017, 3021, 3022, 3026, 3027, 3035, 3039, 3050, 3057, 3067, 3073, 3075, 3077, 3078, 3090, 3091, 3094, 3099, 3109, 3122, 3132, 3430, 3512, 3530, 3846
Zero-point energy: 12.394 eV
Entropy at 298.15 K (vibrations below 60 cm^-1 counted as 60): 624.9 J/(mol K)
Rotational constants (GHz): 0.373, 0.196, 0.144

CCC[C@H](CO)N=O, C5H11NO2:

Frequencies (harmonic, cm-1): 53, 71, 110, 157, 200, 238, 248, 322, 347, 383, 440, 521, 683, 746, 823, 862, 912, 982, 999, 1063, 1085, 1111, 1122, 1162, 1212, 1244, 1290, 1324, 1338, 1360, 1398, 1404, 1420, 1432, 1493, 1498, 1503, 1508, 1518, 1588, 3023, 3030, 3037, 3039, 3044, 3066, 3086, 3113, 3118, 3122, 3843
Zero-point energy: 4.444 eV
Entropy at 298.15 K (vibrations below 60 cm^-1 counted as 60): 402.2 J/(mol K)
Rotational constants (GHz): 3.681, 1.056, 0.872